Vibrations, calculated (gas phase, harmonic)

C=CCCC(=O)CCC#N, C8H11NO:

Frequencies (harmonic, cm-1): 26, 56, 73, 84, 104, 125, 198, 272, 307, 359, 365, 448, 465, 526, 633, 687, 732, 825, 837, 922, 940, 949, 972, 1018, 1031, 1044, 1069, 1105, 1162, 1172, 1233, 1275, 1301, 1317, 1321, 1365, 1385, 1415, 1455, 1459, 1467, 1479, 1486, 1694, 1773, 2300, 3026, 3048, 3050, 3072, 3084, 3089, 3100, 3131, 3141, 3167, 3235
Zero-point energy: 109.2 kcal/mol
Entropy at 298.15 K (vibrations below 60 cm^-1 counted as 60): 444.6 J/(mol K)
Rotational constants (GHz): 3.854, 0.466, 0.463

C=CCCC(=O)CCF, C7H11FO:

Frequencies (harmonic, cm-1): 32, 55, 80, 107, 115, 149, 242, 308, 345, 402, 458, 468, 635, 688, 744, 835, 846, 927, 938, 972, 1012, 1033, 1041, 1080, 1092, 1120, 1168, 1201, 1246, 1276, 1316, 1318, 1334, 1365, 1399, 1435, 1456, 1459, 1474, 1486, 1526, 1693, 1765, 3027, 3046, 3049, 3072, 3084, 3087, 3099, 3141, 3142, 3167, 3235
Zero-point energy: 105.5 kcal/mol
Entropy at 298.15 K (vibrations below 60 cm^-1 counted as 60): 425.0 J/(mol K)
Rotational constants (GHz): 4.301, 0.592, 0.588

C=CCCC(=O)CCOC, C8H14O2:

Frequencies (harmonic, cm-1): 28, 49, 70, 79, 100, 131, 156, 215, 244, 281, 317, 363, 442, 456, 543, 633, 649, 785, 835, 858, 934, 936, 966, 991, 1024, 1038, 1056, 1094, 1128, 1148, 1170, 1189, 1208, 1232, 1257, 1278, 1296, 1315, 1328, 1366, 1407, 1414, 1458, 1462, 1476, 1481, 1491, 1500, 1513, 1530, 1695, 1770, 2992, 3000, 3024, 3035, 3049, 3058, 3061, 3066, 3099, 3124, 3137, 3144, 3145, 3235
Zero-point energy: 130.9 kcal/mol
Entropy at 298.15 K (vibrations below 60 cm^-1 counted as 60): 459.8 J/(mol K)
Rotational constants (GHz): 2.319, 0.566, 0.501

C=CCCC(=O)CCl, C6H9ClO:

Frequencies (harmonic, cm-1): 36, 54, 84, 116, 171, 229, 332, 379, 442, 474, 575, 673, 738, 785, 846, 894, 924, 939, 1016, 1032, 1045, 1116, 1164, 1199, 1230, 1272, 1290, 1317, 1364, 1398, 1450, 1459, 1461, 1486, 1693, 1771, 3039, 3049, 3079, 3082, 3098, 3141, 3166, 3169, 3235
Zero-point energy: 86.5 kcal/mol
Entropy at 298.15 K (vibrations below 60 cm^-1 counted as 60): 404.4 J/(mol K)
Rotational constants (GHz): 3.541, 0.753, 0.686

C=CCCC(=O)Cc1ccc(C#N)cc1, C13H13NO:

Frequencies (harmonic, cm-1): 28, 40, 44, 71, 98, 125, 128, 146, 235, 265, 296, 317, 384, 405, 407, 452, 521, 535, 548, 556, 569, 639, 656, 708, 743, 784, 826, 848, 857, 866, 927, 934, 968, 977, 994, 997, 1024, 1032, 1042, 1093, 1116, 1134, 1199, 1202, 1214, 1224, 1233, 1265, 1299, 1321, 1332, 1349, 1382, 1411, 1444, 1449, 1471, 1476, 1482, 1546, 1612, 1658, 1695, 1776, 2282, 3027, 3040, 3061, 3071, 3084, 3127, 3147, 3156, 3182, 3190, 3210, 3211, 3237
Zero-point energy: 142.1 kcal/mol
Entropy at 298.15 K (vibrations below 60 cm^-1 counted as 60): 502.9 J/(mol K)
Rotational constants (GHz): 1.085, 0.357, 0.315

C=CCCC(=O)Cc1ccc(C(F)(F)F)cc1, C13H13F3O:

Frequencies (harmonic, cm-1): 6, 26, 40, 45, 67, 97, 117, 129, 169, 226, 256, 297, 302, 326, 370, 402, 418, 422, 498, 520, 529, 552, 585, 601, 631, 646, 651, 746, 765, 787, 823, 850, 858, 867, 927, 935, 969, 977, 994, 997, 1024, 1032, 1039, 1090, 1095, 1115, 1134, 1178, 1201, 1207, 1208, 1219, 1234, 1265, 1301, 1332, 1338, 1351, 1359, 1382, 1411, 1450, 1450, 1471, 1476, 1482, 1558, 1629, 1667, 1695, 1775, 3027, 3040, 3059, 3072, 3084, 3126, 3147, 3156, 3180, 3187, 3207, 3216, 3237
Zero-point energy: 146.3 kcal/mol
Entropy at 298.15 K (vibrations below 60 cm^-1 counted as 60): 538.8 J/(mol K)
Rotational constants (GHz): 0.906, 0.242, 0.221